Heats of reaction, calculated (isolated molecules, 298.15 K, ±0.7 kcal/mol)

| reaction | ΔH (kcal/mol) | Gibbs energy of reaction (kcal/mol) |
| --- | --- | --- |
| CC(C)(C)C1CCC(Cl)CC1 + ClCl ⇌ CC(C)(CCl)C1CCC(Cl)CC1 + Cl | -29.2 | -28.2 |
| CC(C)C1CCC(C2CC2)CC1 + C ⇌ CC + CCC1CCC(C2CC2)CC1 | 3.0 | 1.8 |
| CC(C)C1CCC(C=O)CC1 + ClCl ⇌ CC(C)C1CCC(Cl)(C=O)CC1 + Cl | -31.8 | -31.0 |
| CC(C)C1CCC(Cc2ccccc2)CC1 + O[N+](=O)[O-] ⇌ CC(C)C1CCC(Cc2ccc([N+](=O)[O-])cc2)CC1 + O | -31.3 | -29.6 |
| CC(C)C1CCC(N)CC1 + ClCl ⇌ CC(C)C1CCC(N)C(Cl)C1 + Cl | -33.2 | -32.5 |
| CC(C)C1CCC(S(C)(=O)=O)CC1 + C ⇌ CC1CCC(S(C)(=O)=O)CC1 + CCC | 2.5 | 0.6 |
| CC(C)C1CCC([N+](=O)[O-])CC1 + ClCl ⇌ CC(C)(Cl)C1CCC([N+](=O)[O-])CC1 + Cl | -33.2 | -32.0 |
| CC(C)C1CCC(c2ccccc2)CC1 + ClCl ⇌ CC(C)C1CCC(c2ccccc2)C(Cl)C1 + Cl | -31.2 | -30.3 |
| CC1CCC(C#N)CC1 + O ⇌ CC1CCC(C(N)=O)CC1 | -16.3 | -5.7 |
| CC1CCC(C(C)C)CC1 + ClCl ⇌ CC1CCC(C(C)C)C(Cl)C1 + Cl | -32.5 | -31.6 |
| CC1CCC(CN)CC1 + ClCl ⇌ CC1CCC(CN)CC1Cl + Cl | -32.2 | -31.7 |